## Electron affinities of radicals (computed, isolated molecules, 298.15 K, machine-learned potential, ±0.5 kcal/mol)

| radical | anion | electron affinity (kcal/mol) |
| --- | --- | --- |
| CCc1cc([S])c(C(C)(C)C)o1 | CCc1cc([S-])c(C(C)(C)C)o1 | 47.9 |
| [NH]c1cc(C(=O)O)on1 | [NH-]c1cc(C(=O)O)on1 | 55.2 |
| N#Cc1cccc2ccc(C([O])=O)cc12 | N#Cc1cccc2ccc(C(=O)[O-])cc12 | 90.3 |
| Nc1cc(C([O])=O)on1 | Nc1cc(C(=O)[O-])on1 | 92.7 |